Bond dissociation enthalpy by substituent, computed (gas phase, 298.15 K, ±2 kJ/mol)

substituent	molecule	product	bond dissociation enthalpy (kJ/mol)
propargyl	C#CCCC(O)(O)NC(C)=O	C#CCCC([O])(O)NC(C)=O + [H]	470.4
2-oxopropyl	CC(=O)CCC(O)(O)NC(C)=O	CC(=O)CCC([O])(O)NC(C)=O + [H]	465.2
trimethylsilyl	CC(=O)NC(O)(O)C[Si](C)(C)C	CC(=O)NC([O])(O)C[Si](C)(C)C + [H]	459.5
methylthio	CSCC(O)(O)NC(C)=O	CSCC([O])(O)NC(C)=O + [H]	462.7
4-aminophenyl	CC(=O)NC(O)(O)Cc1ccc(N)cc1	CC(=O)NC([O])(O)Cc1ccc(N)cc1 + [H]	457.8
H	CC(=O)NC(C)(O)O	CC(=O)NC(C)([O])O + [H]	465.6